Relaxed molecules: calculated positions (Å); atoms in no particular order

25
C12H11NO
H -0.08 1.54 -2.61
H 2.97 -0.59 3.46
H 0.91 -2.23 -1.77
O -1.96 2.31 -0.84
C 1.26 -0.15 2.24
N 0.07 -0.45 -2.13
H -2.54 -0.89 -1.22
C -2.58 0.17 -1.00
H 4.11 -1.88 1.68
C 0.66 -0.29 0.99
C 3.15 -1.43 1.49
H 3.04 -2.17 -0.52
C 1.31 -1.01 -0.02
H 0.52 1.29 -0.97
H -0.33 0.12 0.82
C -0.19 0.92 -1.72
C 2.55 -1.59 0.25
C -3.67 0.92 -0.46
H -3.70 3.12 -0.05
H -4.64 0.56 -0.17
C -3.24 2.20 -0.38
C -1.58 1.05 -1.21
C 0.72 -1.23 -1.36
C 2.51 -0.70 2.49
H 0.74 0.40 3.02

Bonds of each atom but hydrogen, with their lengths:
O4: C21 1.36, C22 1.37
C5: C10 1.39, C24 1.39, H25 1.09
N6: C16 1.45, C23 1.27
C8: H7 1.08, C18 1.43, C22 1.35
C10: C5 1.39, C13 1.40, H15 1.08
C11: H9 1.08, C17 1.39, C24 1.39
C13: C10 1.40, C17 1.40, C23 1.48
C16: H1 1.09, N6 1.45, H14 1.10, C22 1.49
C17: C11 1.39, H12 1.08, C13 1.40
C18: C8 1.43, H20 1.07, C21 1.35
C21: O4 1.36, C18 1.35, H19 1.08
C22: O4 1.37, C8 1.35, C16 1.49
C23: H3 1.10, N6 1.27, C13 1.48
C24: H2 1.08, C5 1.39, C11 1.39

Double bond: N6=C23
Aromatic bonds: O4:C21, O4:C22, C5:C10, C5:C24, C8:C18, C8:C22, C10:C13, C11:C17, C11:C24, C13:C17, C18:C21

SMILES: C(=N/Cc1ccco1)/c1ccccc1

Atoms in the order of the SMILES: C23, N6, C16, C22, C8, C18, C21, O4, C13, C10, C5, C24, C11, C17

---

13
C3H7BrOS
S -1.11 0.51 0.81
C -0.70 -0.82 -0.37
H 1.33 -0.38 -0.96
Br -0.22 -2.41 0.63
C 0.34 -0.44 -1.40
H 0.97 -0.07 1.85
H 0.07 0.53 -1.82
O -1.47 1.66 -0.04
H 0.41 1.58 2.23
H 0.36 -1.19 -2.19
H 1.14 1.25 0.64
H -1.66 -1.05 -0.83
C 0.54 0.84 1.44

Bonds of each atom but hydrogen, with their lengths:
S1: C2 1.82, O8 1.47, C13 1.80
C2: S1 1.82, Br4 1.94, C5 1.51, H12 1.09
Br4: C2 1.94
C5: C2 1.51, H3 1.09, H7 1.09, H10 1.09
O8: S1 1.47
C13: S1 1.80, H6 1.09, H9 1.09, H11 1.08

Double bond: S1=O8

SMILES: C[C@@H](Br)[S@@](C)=O

Atoms in the order of the SMILES: C5, C2, Br4, S1, C13, O8

---

15
C4H8BrNO
C 0.22 -1.41 -0.76
C -1.22 0.39 1.26
H 0.75 -1.64 -1.68
O -2.07 0.36 0.44
C 0.27 0.16 1.08
H -0.85 -1.40 -0.97
H 0.76 1.06 1.46
Br -1.65 0.78 3.16
H 1.07 0.71 -2.10
N 0.72 -0.14 -0.24
H 0.43 -2.20 -0.04
C 0.55 0.95 -1.18
H 0.99 1.86 -0.77
H 0.53 -0.65 1.77
H -0.50 1.16 -1.42

Bonds of each atom but hydrogen, with their lengths:
C1: H3 1.09, H6 1.09, N10 1.46, H11 1.09
C2: O4 1.18, C5 1.52, Br8 1.99
O4: C2 1.18
C5: C2 1.52, H7 1.09, N10 1.43, H14 1.10
Br8: C2 1.99
N10: C1 1.46, C5 1.43, C12 1.45
C12: H9 1.08, N10 1.45, H13 1.09, H15 1.10

Double bond: C2=O4

SMILES: CN(C)CC(=O)Br

Atoms in the order of the SMILES: C1, N10, C12, C5, C2, O4, Br8

---

17
C5H8Cl2O2
H 1.65 0.99 -0.83
O -0.17 -0.75 -1.69
H -0.49 0.41 1.27
H 2.25 1.79 1.48
H -1.13 -3.15 -1.32
H -2.54 -3.16 -0.22
H -2.47 -2.02 -1.59
H 0.12 1.85 -0.71
C -0.41 -0.78 -0.52
H 1.97 3.13 0.35
C 0.88 1.33 -0.13
C 1.51 2.29 0.86
C -1.89 -2.55 -0.84
Cl 0.28 2.98 1.96
Cl 1.47 -0.87 1.37
C 0.24 0.12 0.51
O -1.28 -1.61 0.06

Bonds of each atom but hydrogen, with their lengths:
O2: C9 1.19
C9: O2 1.19, C16 1.51, O17 1.33
C11: H1 1.09, H8 1.09, C12 1.52, C16 1.51
C12: H4 1.09, H10 1.09, C11 1.52, Cl14 1.79
C13: H5 1.08, H6 1.09, H7 1.09, O17 1.44
Cl14: C12 1.79
Cl15: C16 1.80
C16: H3 1.09, C9 1.51, C11 1.51, Cl15 1.80
O17: C9 1.33, C13 1.44

Double bond: O2=C9

SMILES: COC(=O)[C@@H](Cl)CCCl

Atoms in the order of the SMILES: C13, O17, C9, O2, C16, Cl15, C11, C12, Cl14

---

16
C5H7NO3
H 1.56 -0.89 1.77
H 1.30 -0.62 -1.01
H 2.43 0.29 -0.01
H -0.06 1.49 2.05
N -0.90 0.20 -3.05
C 0.40 0.85 0.30
C 1.46 -0.20 -0.02
O 1.40 -1.26 0.90
C -1.46 -0.72 -0.67
C -0.97 0.20 0.43
O -1.63 0.38 1.42
H -0.96 -1.68 -0.53
H 0.35 1.58 -0.52
C -1.16 -0.22 -2.01
O 0.74 1.47 1.51
H -2.53 -0.87 -0.55

Bonds of each atom but hydrogen, with their lengths:
N5: C14 1.15
C6: C7 1.53, C10 1.52, H13 1.10, O15 1.40
C7: H2 1.09, H3 1.09, C6 1.53, O8 1.40
O8: H1 0.96, C7 1.40
C9: C10 1.52, H12 1.09, C14 1.46, H16 1.09
C10: C6 1.52, C9 1.52, O11 1.20
O11: C10 1.20
C14: N5 1.15, C9 1.46
O15: H4 0.97, C6 1.40

Double bond: C10=O11
Triple bond: N5#C14

SMILES: N#CCC(=O)[C@@H](O)CO

Atoms in the order of the SMILES: N5, C14, C9, C10, O11, C6, O15, C7, O8

---

18
C7H8O3
H 0.67 1.74 -0.29
H 0.66 3.45 3.14
H 0.91 1.00 2.73
H 0.06 -0.81 1.30
H -0.82 -2.66 -0.20
C 0.95 1.67 1.88
O -1.51 -3.72 -2.33
C 0.14 -0.17 0.43
H -0.17 -0.08 -1.72
O -1.02 -1.80 -3.38
O 2.09 2.53 1.87
H -1.73 -3.95 -3.25
C 0.81 3.10 2.13
C 0.57 1.09 0.58
C -0.25 -0.72 -0.85
H 0.43 3.74 1.34
C -0.71 -1.97 -1.02
C -1.08 -2.44 -2.36

Bonds of each atom but hydrogen, with their lengths:
C6: H3 1.08, O11 1.43, C13 1.46, C14 1.47
O7: H12 0.97, C18 1.35
C8: H4 1.08, C14 1.34, C15 1.45
O10: C18 1.21
O11: C6 1.43, C13 1.43
C13: H2 1.08, C6 1.46, O11 1.43, H16 1.09
C14: H1 1.09, C6 1.47, C8 1.34
C15: C8 1.45, H9 1.08, C17 1.34
C17: H5 1.08, C15 1.34, C18 1.47
C18: O7 1.35, O10 1.21, C17 1.47

Double bonds: C8=C14, O10=C18, C15=C17

SMILES: O=C(O)/C=C/C=C/[C@@H]1CO1

Atoms in the order of the SMILES: O10, C18, O7, C17, C15, C8, C14, C6, C13, O11

---

33
C10H20O2Si
C 1.66 0.03 -1.12
C -3.19 2.57 0.74
H 1.15 -2.77 1.67
H -2.67 0.26 -0.57
C 1.14 -1.76 1.26
H 0.49 -3.82 -1.20
C 0.50 -2.79 -1.55
H 0.80 -2.79 -2.60
H 3.49 -0.04 -2.19
C 3.41 -2.43 -0.69
H 3.74 -2.44 -1.73
Si 1.67 -1.75 -0.53
H 3.44 -3.46 -0.33
H -2.44 3.13 2.69
H -2.42 0.77 2.31
H 2.61 1.58 -2.22
C -1.79 0.86 -0.39
H -4.19 2.91 2.62
H -3.33 3.60 0.42
H -0.51 -2.39 -1.49
C 2.64 0.54 -1.89
O -3.17 1.18 2.75
H 0.66 1.15 0.41
H -1.00 2.64 0.40
C -1.88 2.04 0.23
O -0.68 0.25 -0.87
H 0.54 1.88 -1.21
C -3.25 2.51 2.27
H 1.80 -1.14 1.88
H 0.13 -1.37 1.36
H 4.12 -1.84 -0.12
C 0.55 0.93 -0.66
H -4.01 1.97 0.34

Bonds of each atom but hydrogen, with their lengths:
C1: Si12 1.88, C21 1.35, C32 1.50
C2: H19 1.09, C25 1.50, C28 1.53, H33 1.09
C5: H3 1.09, Si12 1.87, H29 1.10, H30 1.09
C7: H6 1.09, H8 1.09, Si12 1.87, H20 1.09
C10: H11 1.09, Si12 1.87, H13 1.09, H31 1.08
Si12: C1 1.88, C5 1.87, C7 1.87, C10 1.87
C17: H4 1.08, C25 1.34, O26 1.35
C21: C1 1.35, H9 1.07, H16 1.09
O22: H15 0.96, C28 1.42
C25: C2 1.50, C17 1.34, H24 1.08
O26: C17 1.35, C32 1.42
C28: C2 1.53, H14 1.10, H18 1.08, O22 1.42
C32: C1 1.50, H23 1.10, O26 1.42, H27 1.10

Double bonds: C1=C21, C17=C25

SMILES: C=C(CO/C=C/CCO)[Si](C)(C)C

Atoms in the order of the SMILES: C21, C1, C32, O26, C17, C25, C2, C28, O22, Si12, C10, C5, C7

---

14
C5H6N2O
C -1.24 0.33 0.34
H -1.71 1.30 0.36
C 0.12 0.27 -0.23
C -1.70 -0.69 1.29
H 3.21 0.82 -1.08
N 0.55 -0.82 -0.90
C 2.21 0.48 -0.88
H -0.01 -1.61 -1.15
C 1.18 1.15 -0.19
H -2.50 -0.44 1.98
H 1.21 2.12 0.27
O -2.10 -0.74 -0.08
H -1.01 -1.46 1.59
N 1.82 -0.71 -1.32

Bonds of each atom but hydrogen, with their lengths:
C1: H2 1.08, C3 1.48, C4 1.47, O12 1.44
C3: C1 1.48, N6 1.35, C9 1.38
C4: C1 1.47, H10 1.09, O12 1.43, H13 1.08
N6: C3 1.35, H8 1.00, N14 1.34
C7: H5 1.07, C9 1.41, N14 1.33
C9: C3 1.38, C7 1.41, H11 1.07
O12: C1 1.44, C4 1.43
N14: N6 1.34, C7 1.33

Aromatic bonds: C3:N6, C3:C9, N6:N14, C7:C9, C7:N14

SMILES: c1cc([C@@H]2CO2)[nH]n1

Atoms in the order of the SMILES: C7, C9, C3, C1, C4, O12, N6, N14